## Computed bond strengths of COC(=O)C=CC(O)CCO (gas phase, 298.15 K, ±2 kJ/mol)

bond: radicals formed | bond dissociation enthalpy (kJ/mol)
C-H: COC(=O)[C]=CC(O)CCO + hydrogen atom, [H] | 465.4
C-C: CO[C]=O + [CH]=CC(O)CCO | 449.9
C-H: COC(=O)C=[C]C(O)CCO + hydrogen atom, [H] | 449.8
O-H: COC(=O)C=CC([O])CCO + hydrogen atom, [H] | 444.4
O-H: COC(=O)C=CC(O)CC[O] + hydrogen atom, [H] | 443.6
C-H: COC(=O)C=CC(O)[CH]CO + hydrogen atom, [H] | 423.9
C-O: methoxy radical, C[O] + O=[C]C=CC(O)CCO | 417.5
C-H: [CH2]OC(=O)C=CC(O)CCO + hydrogen atom, [H] | 416.2
C-C: [CH]=CC(=O)OC + O[CH]CCO | 412.8
C-O: [CH2]CC(O)C=CC(=O)OC + hydroxyl radical, [OH] | 404.1
C-H: COC(=O)C=CC(O)C[CH]O + hydrogen atom, [H] | 389.8
C-C: [CH2]C(O)C=CC(=O)OC + [CH2]O | 375.4
C-O: methyl radical, [CH3] + [O]C(=O)C=CC(O)CCO | 365.0
C-O: COC(=O)C=C[CH]CCO + hydroxyl radical, [OH] | 340.2
C-H: COC(=O)C=C[C](O)CCO + hydrogen atom, [H] | 291.4
C-C: COC(=O)C=C[CH]O + [CH2]CO | 267.4